Calculated positions (Å) and forces (kcal/mol/Å, ±0.2), distorted molecules. Atoms in the order of the SMILES, hydrogens last

## CSc1cccc(OP(=O)(O)O)c1

Energy above the relaxed shape: 6.4 kcal/mol

22
positions, forces
C 2.801 -0.237 1.840 -2.9 -16.7 26.3
S 2.431 1.481 1.554 -12.3 -1.4 -8.1
C 0.847 1.381 0.751 6.5 3.2 9.5
C 0.280 2.610 0.391 18.9 8.4 -2.1
C -0.913 2.667 -0.268 -32.6 -30.1 -10.0
C -1.613 1.455 -0.540 -31.8 46.7 -13.0
C -1.050 0.287 -0.119 -36.3 -29.4 -21.5
O -1.793 -0.896 -0.363 0.6 19.6 10.0
P -1.172 -2.086 -1.161 -14.3 -3.1 11.4
O 0.005 -2.715 -0.621 26.7 -12.9 11.1
O -2.420 -3.026 -1.257 -5.5 -33.4 12.1
O -1.008 -1.490 -2.580 31.2 -0.8 -44.0
C 0.148 0.196 0.510 39.8 8.8 21.4
H 2.847 -0.835 0.938 0.7 1.7 -5.3
H 3.779 -0.259 2.340 -5.6 1.2 -5.8
H 2.078 -0.712 2.545 10.0 10.1 -12.5
H 0.818 3.535 0.558 2.3 -2.5 4.2
H -1.358 3.606 -0.565 2.5 0.0 0.5
H -2.640 1.501 -1.027 37.7 -7.5 15.2
H -2.262 -3.874 -0.773 -4.0 27.6 -14.9
H -0.212 -1.849 -3.054 -29.3 12.3 18.4
H 0.545 -0.756 0.824 -2.2 -1.6 -2.9

## C[S@](=O)/C=N/OC(=O)C[S@](C)=O

Energy above the relaxed shape: 8.2 kcal/mol

21
positions, forces
C 2.059 0.506 2.469 -9.5 -73.9 -40.1
S 3.125 0.381 0.962 9.1 8.4 30.0
O 4.176 1.428 1.133 -12.0 -10.8 -8.0
C 1.874 1.049 -0.103 10.2 24.8 7.8
N 1.250 0.233 -0.817 -16.6 2.3 -18.5
O 0.277 0.969 -1.614 10.7 -34.3 21.0
C -0.733 0.127 -1.995 2.7 19.8 -28.6
O -1.533 0.635 -2.734 -10.4 -12.2 5.7
C -0.787 -1.322 -1.553 -6.3 30.1 1.8
S -1.554 -1.445 0.090 6.6 4.5 34.0
C -3.111 -0.632 -0.258 14.2 -3.3 -46.1
O -0.833 -0.567 1.094 -12.7 -16.2 -28.6
H 1.132 -0.105 2.266 21.7 11.2 5.3
H 2.644 0.061 3.259 2.1 5.1 6.8
H 1.786 1.490 2.583 -6.9 53.1 12.4
H 1.734 2.133 -0.103 -0.6 -4.6 0.3
H 0.185 -1.753 -1.446 11.2 -6.7 0.1
H -1.413 -1.852 -2.266 -0.5 -1.3 2.7
H -3.668 -0.689 0.631 -17.6 -3.7 24.4
H -2.931 0.412 -0.533 -1.5 -5.2 -0.3
H -3.592 -1.191 -1.101 5.9 13.0 18.0

## O/N=C(\Cc1ccncc1)c1ccccc1

Energy above the relaxed shape: 51.9 kcal/mol

28
positions, forces
O 1.546 0.189 2.921 23.7 15.4 18.4
N 1.795 0.557 1.610 -2.6 -2.2 -44.8
C 1.145 -0.131 0.678 14.9 2.1 138.0
C 0.240 -1.234 1.128 -69.7 62.5 -80.5
C -1.235 -0.721 1.224 -13.8 47.7 3.3
C -1.574 0.577 1.662 94.2 16.6 34.2
C -2.860 1.008 1.795 -68.0 -43.7 -37.4
N -3.918 0.242 1.374 23.0 -20.9 -16.0
C -3.584 -1.009 0.800 -127.6 106.0 56.0
C -2.380 -1.413 0.824 171.1 -129.4 -44.4
C 1.419 0.181 -0.633 -25.0 14.4 -129.1
C 0.469 -0.193 -1.698 24.5 8.3 26.8
C 0.678 0.080 -3.075 61.2 20.2 93.3
C 1.872 0.752 -3.450 -50.2 -18.2 43.5
C 2.711 1.157 -2.419 63.5 29.2 -22.3
C 2.524 0.921 -1.062 25.1 -12.4 30.4
H 2.235 0.740 3.399 -32.6 -24.1 -19.3
H 0.454 -1.551 2.045 32.1 -34.9 83.2
H 0.289 -1.974 0.378 -2.4 -29.2 -11.9
H -0.736 1.273 2.067 -33.2 -28.4 -21.3
H -3.188 1.973 2.112 8.6 11.2 10.5
H -4.396 -1.657 0.545 -9.3 2.3 -8.2
H -2.123 -2.447 0.379 -16.7 32.4 16.5
H -0.447 -0.656 -1.317 4.2 1.4 -14.5
H -0.098 -0.163 -3.670 -47.2 -16.9 -55.0
H 1.952 1.010 -4.462 17.6 8.4 -25.0
H 3.687 1.685 -2.715 -37.6 -17.1 11.1
H 3.312 1.159 -0.267 -27.9 -0.9 -35.5

## C#C/C=N\CCCl

Energy above the relaxed shape: 53.5 kcal/mol

13
positions, forces
C -0.844 0.991 2.560 -11.6 -19.4 -59.0
C -1.076 0.623 1.426 -32.3 10.8 -21.6
C -1.639 0.313 0.083 332.8 8.0 9.0
N -0.786 0.077 -0.934 -104.9 51.1 31.8
C 0.561 0.445 -0.823 21.4 -158.8 97.8
C 1.274 -0.922 -1.295 13.9 49.3 118.3
Cl 0.817 -2.254 -0.173 0.1 -3.1 13.8
H -0.568 1.020 3.532 15.4 9.4 53.6
H -2.541 0.267 -0.007 -234.7 -25.0 -28.7
H 0.935 0.567 0.221 -8.8 10.7 -13.8
H 0.936 1.113 -1.430 24.1 89.5 -75.4
H 2.336 -0.867 -1.145 8.3 0.9 -23.8
H 0.780 -1.260 -2.079 -23.8 -23.2 -102.2

## O=C1C[C@H](CF)CO1

Energy above the relaxed shape: 3.5 kcal/mol

15
positions, forces
O -0.712 -0.534 -2.771 12.3 4.0 8.7
C -0.182 -0.456 -1.695 -5.7 0.8 -13.4
C -0.712 -0.986 -0.403 -27.8 14.2 21.4
C 0.067 -0.246 0.673 17.0 34.2 -26.4
C -0.597 1.085 1.050 18.8 -32.9 23.6
F 0.184 1.763 1.979 4.1 0.7 -8.9
C 1.381 0.042 -0.097 -3.7 -1.1 8.1
O 1.008 0.149 -1.468 -4.1 5.0 -14.8
H -1.803 -0.793 -0.332 14.8 -7.8 -4.4
H -0.528 -2.044 -0.354 -0.7 -12.0 -0.7
H 0.273 -0.803 1.552 0.3 -12.3 18.0
H -1.505 0.882 1.551 -27.0 -5.1 10.0
H -0.795 1.697 0.216 1.2 20.2 -24.9
H 1.885 0.967 0.192 -4.3 -3.9 -0.3
H 2.074 -0.786 -0.022 4.9 -3.9 4.1

## FC(F)(F)c1ccc(CBS)cc1

Energy above the relaxed shape: 25.6 kcal/mol

21
positions, forces
F 0.404 -0.932 4.023 -0.8 -6.0 -33.4
C 0.137 -1.738 2.934 48.6 -44.9 79.2
F -0.888 -2.475 3.355 -11.8 -0.1 -12.9
F 1.208 -2.650 2.886 -29.5 33.8 -5.9
C -0.057 -1.032 1.697 9.0 5.6 -93.3
C 0.470 -1.530 0.456 17.1 -7.1 1.6
C 0.268 -0.887 -0.844 -11.4 -30.5 152.2
C -0.515 0.199 -0.746 -57.7 105.2 -46.3
C -0.795 1.008 -2.059 -19.9 -26.3 -9.1
B 0.412 1.929 -2.324 37.6 2.9 8.1
S 1.616 1.494 -3.610 2.3 23.2 11.1
C -1.094 0.791 0.409 38.8 -57.0 35.0
C -0.825 0.112 1.630 -26.0 37.8 -4.2
H 1.132 -2.413 0.566 -14.1 14.0 -9.7
H 0.640 -1.300 -1.689 25.1 -21.7 -56.9
H -1.713 1.650 -2.022 13.5 -18.5 6.7
H -0.935 0.228 -2.848 -0.6 18.3 6.6
H 0.739 2.783 -1.522 -8.4 -4.2 -12.9
H 2.528 2.501 -3.362 -15.1 -17.6 -3.8
H -1.656 1.717 0.444 1.8 -5.8 -10.3
H -1.242 0.520 2.547 1.4 -1.2 -1.7

## OB(O)/C=C\C=C\c1ccc(Cl)cc1

Energy above the relaxed shape: 7.4 kcal/mol

24
positions, forces
O 2.763 1.618 4.243 13.2 -15.3 -42.5
B 2.044 1.163 3.150 20.0 11.4 -9.0
O 0.690 1.023 3.154 -9.1 -0.7 11.9
C 2.877 0.912 1.836 -41.5 -14.7 -5.3
C 2.409 0.465 0.619 25.1 20.9 53.8
C 1.061 0.196 0.302 -26.6 -11.4 -29.4
C 0.711 -0.209 -0.949 25.9 3.5 -3.1
C -0.628 -0.486 -1.424 8.3 -18.9 -31.8
C -0.818 -0.927 -2.770 50.4 17.4 14.9
C -2.035 -1.211 -3.273 -33.9 -28.2 -40.7
C -3.141 -1.126 -2.437 -27.6 3.1 -9.4
Cl -4.751 -1.505 -3.075 18.4 3.3 6.0
C -3.027 -0.690 -1.140 27.7 -7.1 -0.4
C -1.741 -0.431 -0.633 -35.6 9.4 5.0
H 2.244 1.800 4.991 -20.9 8.1 33.9
H 0.289 1.231 4.006 0.8 -2.1 -6.9
H 3.915 1.071 1.943 25.0 3.5 -2.4
H 3.148 0.337 -0.134 8.1 -4.4 -18.5
H 0.282 0.321 1.033 2.9 2.3 6.4
H 1.531 -0.334 -1.692 -15.7 2.2 12.2
H 0.066 -1.005 -3.417 -9.1 0.4 7.3
H -2.181 -1.600 -4.316 6.2 13.5 27.3
H -3.878 -0.616 -0.515 -14.9 1.8 10.4
H -1.680 -0.108 0.384 2.9 1.9 10.5

## CC(=O)CCC(Br)=C=O

Energy above the relaxed shape: 28.9 kcal/mol

16
positions, forces
C 1.598 -0.704 1.704 -22.0 -16.0 -4.4
C 0.487 -0.886 0.586 341.8 302.1 1.2
O -0.310 -1.595 0.592 -295.2 -262.7 1.5
C 0.773 0.189 -0.558 -18.5 -17.6 1.6
C -0.447 0.247 -1.464 3.5 5.3 -3.9
C -1.625 0.884 -0.791 -0.3 0.0 0.5
Br -1.626 2.756 -0.499 0.0 -0.5 0.1
C -2.644 0.235 -0.273 0.2 1.9 -1.1
O -3.561 -0.325 0.168 -0.8 -1.1 0.6
H 1.414 0.210 2.270 -3.5 -0.6 -2.3
H 2.612 -0.641 1.309 -4.4 -1.7 -5.0
H 1.498 -1.562 2.361 5.0 -0.3 6.1
H 1.010 1.177 -0.154 -2.1 -4.5 5.4
H 1.656 -0.128 -1.120 -1.0 -3.2 2.2
H -0.217 0.809 -2.369 -1.9 -0.4 -1.8
H -0.725 -0.763 -1.761 -0.6 -0.7 -0.9